Geometry and vibrations, computed (gas phase, Å, at the energy minimum)

**COC/C=C(\C(C)C)C1CC1, C10H18O**

29
C10H18O
H -0.90 -2.28 1.88
H 0.95 1.91 1.60
O 0.08 -0.20 -3.35
C -1.62 0.87 1.70
H -2.14 1.82 1.87
C 1.23 -2.35 1.28
H 1.00 -2.97 0.43
C 0.09 -1.96 2.18
H -1.30 1.29 -0.36
H 0.25 -1.91 3.24
C -0.00 -0.31 0.17
H 1.40 -0.24 1.83
H 0.52 -1.81 -1.19
H 1.48 1.08 -4.04
C -0.05 -0.90 -1.04
H -1.06 0.63 2.60
H -0.17 3.06 0.88
H 1.00 2.22 -0.14
H 0.25 1.83 -2.99
H -2.36 0.09 1.55
H -1.45 -1.25 -2.60
C 0.88 0.94 -3.14
H -1.40 0.43 -2.07
C 0.76 -0.93 1.29
C -0.69 1.00 0.50
C 0.34 2.11 0.72
C -0.79 -0.45 -2.26
H 1.53 0.83 -2.28
H 2.18 -2.56 1.74

Frequencies (harmonic, cm-1): 17, 45, 59, 84, 136, 171, 195, 211, 230, 250, 264, 295, 327, 380, 407, 489, 517, 566, 658, 704, 791, 836, 862, 886, 923, 928, 937, 948, 974, 1009, 1020, 1052, 1082, 1093, 1131, 1136, 1140, 1164, 1186, 1197, 1204, 1211, 1225, 1255, 1306, 1337, 1346, 1381, 1397, 1399, 1419, 1427, 1471, 1475, 1492, 1495, 1498, 1505, 1509, 1515, 1516, 1520, 1708, 2990, 3027, 3033, 3035, 3055, 3076, 3090, 3107, 3112, 3114, 3120, 3137, 3141, 3152, 3155, 3160, 3230, 3246
Zero-point energy: 687 kJ/mol
Entropy at 298.15 K (vibrations below 60 cm^-1 counted as 60): 473.7 J/(mol K)
Rotational constants (GHz): 1.369, 0.723, 0.573

**COC/C=C(\C(F)F)C1CC1, C8H12F2O**

23
C8H12F2O
H -2.90 -1.78 1.50
C 0.46 1.48 0.91
C -0.53 0.50 0.36
H 0.09 0.30 -2.95
H 1.88 -0.75 -0.87
H -1.40 -0.41 -1.29
H 0.19 -1.76 1.73
F -0.11 2.19 1.93
C 2.25 -0.12 -1.67
H -0.97 -1.54 3.12
C -1.92 -1.57 1.10
H 3.29 0.13 -1.47
F 1.52 0.81 1.46
H 0.86 2.18 0.19
H -1.93 0.44 2.01
H -1.72 -2.03 0.15
C -0.64 0.29 -0.96
O 1.55 1.10 -1.74
C -1.35 -0.21 1.38
C -0.78 -1.42 2.06
H -0.21 1.91 -2.29
C 0.18 0.92 -2.05
H 2.18 -0.66 -2.62

Frequencies (harmonic, cm-1): 35, 52, 64, 97, 140, 166, 170, 198, 250, 304, 346, 362, 420, 520, 625, 642, 692, 757, 799, 831, 863, 915, 942, 961, 992, 1052, 1056, 1079, 1083, 1111, 1134, 1139, 1166, 1187, 1203, 1207, 1228, 1254, 1325, 1341, 1373, 1398, 1427, 1438, 1474, 1479, 1498, 1502, 1516, 1517, 1721, 3003, 3006, 3072, 3075, 3150, 3152, 3156, 3163, 3164, 3176, 3238, 3251
Zero-point energy: 500 kJ/mol
Entropy at 298.15 K (vibrations below 60 cm^-1 counted as 60): 453.6 J/(mol K)
Rotational constants (GHz): 1.394, 0.827, 0.677

**COC/C=C(/C1CC1)[C@H]1CO1, C9H14O2**

25
C9H14O2
O 2.33 -0.78 0.23
C -0.37 1.55 1.44
H -2.30 2.41 2.09
C 2.45 -0.25 1.56
H -0.74 -3.70 -2.30
H 0.04 -2.51 -3.37
O -1.20 -1.71 -1.91
H -0.01 1.55 2.46
C 0.17 0.45 0.59
C -0.16 -1.51 -0.98
H 1.92 -0.83 2.31
C -0.55 2.92 0.82
C -1.74 2.10 1.22
H 0.03 -2.44 -0.42
C 1.66 0.45 0.54
H 2.11 1.32 0.08
H -0.29 3.78 1.42
C -0.88 -2.74 -2.82
C -0.60 -0.43 -0.05
H -2.34 1.68 0.43
H -1.70 -2.82 -3.52
H 3.43 0.11 1.82
H -0.34 3.01 -0.23
H -1.68 -0.37 0.08
H 0.77 -1.26 -1.49

Frequencies (harmonic, cm-1): 36, 63, 73, 83, 105, 162, 167, 228, 236, 269, 339, 385, 416, 466, 559, 652, 784, 796, 827, 848, 857, 902, 941, 947, 990, 1019, 1036, 1053, 1057, 1085, 1107, 1134, 1142, 1156, 1174, 1176, 1182, 1190, 1205, 1229, 1241, 1269, 1278, 1325, 1404, 1418, 1451, 1471, 1480, 1499, 1506, 1514, 1520, 1526, 1732, 2980, 2992, 3045, 3059, 3111, 3117, 3138, 3140, 3144, 3156, 3169, 3209, 3234, 3248
Zero-point energy: 565 kJ/mol
Entropy at 298.15 K (vibrations below 60 cm^-1 counted as 60): 458.6 J/(mol K)
Rotational constants (GHz): 1.343, 0.711, 0.496

**COC/C=C(\C1CC1)[S@](C)=O, C8H14O2S**

25
C8H14O2S
C 1.14 -2.06 0.70
C -2.00 -2.28 -1.33
C 0.30 2.00 -0.72
C -0.54 -0.32 -0.23
H 1.02 -1.31 -1.37
O 0.22 3.16 0.08
H 2.89 -0.78 0.17
H -2.15 -1.59 -2.15
S -1.98 -1.32 0.20
H -2.83 -2.97 -1.25
H 1.71 -0.03 1.35
H 1.65 2.57 1.45
H -1.06 -2.82 -1.43
H 0.52 3.85 1.95
H 0.49 -2.18 1.54
H -0.03 2.16 1.89
H -1.77 1.35 -0.24
O -3.17 -0.44 0.16
H 1.30 1.56 -0.66
C -0.75 0.99 -0.37
C 1.89 -0.77 0.58
H 0.14 2.34 -1.75
C 0.61 2.91 1.41
H 1.64 -2.96 0.37
C 0.74 -1.06 -0.36

Frequencies (harmonic, cm-1): 44, 65, 69, 86, 132, 152, 163, 200, 226, 263, 268, 326, 350, 375, 404, 445, 496, 614, 683, 711, 796, 827, 869, 892, 941, 950, 959, 975, 991, 1030, 1059, 1087, 1100, 1121, 1133, 1148, 1170, 1186, 1208, 1223, 1228, 1307, 1324, 1327, 1385, 1416, 1458, 1471, 1474, 1476, 1496, 1500, 1513, 1518, 1698, 2993, 3017, 3044, 3054, 3084, 3144, 3146, 3148, 3148, 3153, 3154, 3158, 3236, 3249
Zero-point energy: 551 kJ/mol
Entropy at 298.15 K (vibrations below 60 cm^-1 counted as 60): 475.2 J/(mol K)
Rotational constants (GHz): 1.243, 0.667, 0.503

**COC/C=C(\C1CCC1)C1CC1, C11H18O**

30
C11H18O
H 2.52 -0.30 -0.08
H 1.00 0.09 -2.26
C 0.08 1.02 -0.50
H -3.46 -0.04 0.48
H 2.09 1.90 -0.60
H 0.44 -2.37 -0.99
C -1.46 0.44 2.12
H 1.13 -2.64 1.38
C 0.43 -0.06 0.48
H 2.88 -2.53 0.91
C -0.24 -0.27 1.62
H -0.23 2.90 -2.34
H -0.72 0.44 -2.54
H -1.76 1.26 1.46
H -2.34 -1.42 0.46
O -2.55 -0.46 2.29
C -3.08 -0.89 1.06
C 0.63 2.24 -2.19
H 0.11 -1.05 2.29
C 1.05 2.22 -0.70
H 2.19 -2.29 -1.51
C 1.45 -2.10 -0.74
H 1.39 2.46 -2.93
H -0.91 1.43 -0.29
C 0.18 0.77 -2.03
H 0.89 3.10 -0.10
H -3.90 -1.57 1.29
C 1.86 -2.24 0.70
C 1.63 -0.88 0.13
H -1.27 0.85 3.11

Frequencies (harmonic, cm-1): 14, 35, 62, 78, 116, 131, 165, 196, 244, 248, 309, 340, 378, 465, 496, 536, 618, 644, 722, 789, 798, 825, 844, 871, 914, 938, 940, 947, 953, 957, 998, 1021, 1040, 1052, 1077, 1083, 1125, 1135, 1136, 1162, 1184, 1202, 1204, 1207, 1222, 1247, 1251, 1258, 1259, 1273, 1284, 1310, 1339, 1387, 1396, 1429, 1471, 1475, 1484, 1493, 1496, 1505, 1515, 1518, 1519, 1705, 2992, 3026, 3053, 3061, 3066, 3071, 3082, 3092, 3116, 3123, 3137, 3138, 3139, 3143, 3154, 3158, 3228, 3245
Zero-point energy: 706 kJ/mol
Entropy at 298.15 K (vibrations below 60 cm^-1 counted as 60): 475.4 J/(mol K)
Rotational constants (GHz): 1.024, 0.675, 0.496

**COC/C=C(/OC(F)(F)F)C1CC1, C8H11F3O2**

24
C8H11F3O2
H -1.30 2.72 2.87
H 0.40 -2.58 1.02
H 2.21 -2.75 0.84
H 0.67 -0.22 1.77
C -0.26 1.60 0.00
C -0.70 2.77 1.97
C -1.30 -1.77 -2.52
H 0.81 1.58 0.22
H 2.23 -0.91 -0.81
C 1.51 -0.68 1.27
O -1.00 1.62 1.21
C 0.08 -0.69 -0.89
F -1.23 -0.79 -3.42
H -0.47 2.51 -0.57
H 0.36 2.79 2.24
C 1.35 -2.10 0.82
C 1.35 -0.98 -0.19
F -1.31 -2.92 -3.17
F -2.46 -1.64 -1.88
H -1.61 0.48 -1.32
O -0.24 -1.79 -1.69
H 2.49 -0.36 1.60
C -0.66 0.41 -0.80
H -0.94 3.68 1.42

Frequencies (harmonic, cm-1): 32, 50, 62, 74, 110, 131, 150, 193, 224, 256, 311, 317, 363, 378, 446, 498, 566, 600, 630, 660, 705, 783, 812, 836, 868, 878, 935, 983, 990, 1014, 1064, 1100, 1122, 1128, 1134, 1167, 1183, 1200, 1211, 1215, 1227, 1229, 1253, 1279, 1301, 1359, 1414, 1456, 1477, 1480, 1499, 1513, 1519, 1531, 1730, 2991, 2997, 3047, 3053, 3143, 3146, 3155, 3162, 3222, 3237, 3251
Zero-point energy: 491 kJ/mol
Entropy at 298.15 K (vibrations below 60 cm^-1 counted as 60): 485.2 J/(mol K)
Rotational constants (GHz): 1.174, 0.472, 0.375